**Computed effects of one substituent (isolated molecules, 298.15 K, ±2 kJ/mol)**

Bond dissociation enthalpy:

substituent: molecule; product; bond dissociation enthalpy (kJ/mol)
phenyl: COC(=O)CC(C)Cc1ccccc1; COC(=O)CC(C)[CH]c1ccccc1 + [H]; 373
ethynyl: C#CCC(C)CC(=O)OC; C#C[CH]C(C)CC(=O)OC + [H]; 377
mercapto: COC(=O)CC(C)CS; COC(=O)CC(C)[CH]S + [H]; 393
tert-butyl: COC(=O)CC(C)CC(C)(C)C; COC(=O)CC(C)[CH]C(C)(C)C + [H]; 408
benzyl: COC(=O)CC(C)CCc1ccccc1; COC(=O)CC(C)[CH]Cc1ccccc1 + [H]; 414

substituent: molecule; product; bond dissociation enthalpy (kJ/mol)
dimethylamino: CN(C)COC(=O)C(O)Cl; CN(C)CO[C]=O + O[CH]Cl; 362
cyclopropyl: O=C(OCC1CC1)C(O)Cl; O=[C]OCC1CC1 + O[CH]Cl; 369
aminomethyl: NCCOC(=O)C(O)Cl; NCCO[C]=O + O[CH]Cl; 370
cyano: N#CCOC(=O)C(O)Cl; N#CCO[C]=O + O[CH]Cl; 370
nitro: O=C(OC[N+](=O)[O-])C(O)Cl; O=[C]OC[N+](=O)[O-] + O[CH]Cl; 374

Proton affinity:

substituent: molecule; product; proton affinity (kJ/mol)
nitro: COC(=O)N1CCN([N+](=O)[O-])CC1; COC(=O)N1CC[NH+]([N+](=O)[O-])CC1; 817
trifluoromethyl: COC(=O)N1CCN(C(F)(F)F)CC1; COC(=O)N1CC[NH+](C(F)(F)F)CC1; 848
acetamido: COC(=O)N1CCN(NC(C)=O)CC1; COC(=O)N1CC[NH+](NC(C)=O)CC1; 928
benzyl: COC(=O)N1CCN(Cc2ccccc2)CC1; COC(=O)N1CC[NH+](Cc2ccccc2)CC1; 963
isopropyl: COC(=O)N1CCN(C(C)C)CC1; COC(=O)N1CC[NH+](C(C)C)CC1; 965